Computed bond lengths and angles (isolated molecules, atoms numbered as in the SMILES, hydrogens last)

**C#CCCCN=[N+]=[N-]**

| bond | length (Å) |
| --- | --- |
| C1#C2 | 1.206 |
| C2-C3 | 1.462 |
| C3-C4 | 1.530 |
| C4-C5 | 1.514 |
| C5-N6 | 1.479 |
| N6=N7 | 1.231 |
| N7=N8 | 1.135 |
| C1-H9 | 1.061 |
| C3-H10 | 1.090 |
| C3-H11 | 1.090 |
| C4-H12 | 1.090 |
| C4-H13 | 1.090 |
| C5-H14 | 1.092 |
| C5-H15 | 1.092 |

| angle | value (degrees) |
| --- | --- |
| C1-C2-C3 | 178.1 |
| C2-C3-C4 | 112.2 |
| C3-C4-C5 | 112.7 |
| C4-C5-N6 | 108.1 |
| C5-N6-N7 | 114.0 |
| N6-N7-N8 | 174.2 |

**N#C[C@@H]1CCC[C@H](Br)C1**

| bond | length (Å) |
| --- | --- |
| N1#C2 | 1.157 |
| C2-C3 | 1.464 |
| C3-C4 | 1.533 |
| C4-C5 | 1.523 |
| C5-C6 | 1.528 |
| C6-C7 | 1.516 |
| C7-Br8 | 1.952 |
| C7-C9 | 1.517 |
| C9-C3 | 1.537 |
| C3-H10 | 1.094 |
| C4-H11 | 1.089 |
| C4-H12 | 1.092 |
| C5-H13 | 1.093 |
| C5-H14 | 1.089 |
| C6-H15 | 1.089 |
| C6-H16 | 1.092 |
| C7-H17 | 1.089 |
| C9-H18 | 1.089 |
| C9-H19 | 1.092 |

| angle | value (degrees) |
| --- | --- |
| N1-C2-C3 | 178.7 |
| C2-C3-C4 | 110.8 |
| C2-C3-C9 | 110.1 |
| C4-C3-C9 | 111.1 |
| C3-C4-C5 | 110.3 |
| C4-C5-C6 | 111.4 |
| C5-C6-C7 | 109.9 |
| C6-C7-Br8 | 110.0 |
| C6-C7-C9 | 112.2 |
| Br8-C7-C9 | 109.1 |
| C7-C9-C3 | 109.5 |

**O=CCC[C@@H](F)Cl**

| bond | length (Å) |
| --- | --- |
| O1=C2 | 1.208 |
| C2-C3 | 1.502 |
| C3-C4 | 1.518 |
| C4-C5 | 1.509 |
| C5-F6 | 1.365 |
| C5-Cl7 | 1.782 |
| C2-H8 | 1.104 |
| C3-H9 | 1.093 |
| C3-H10 | 1.093 |
| C4-H11 | 1.091 |
| C4-H12 | 1.089 |
| C5-H13 | 1.084 |

| angle | value (degrees) |
| --- | --- |
| O1-C2-C3 | 124.3 |
| C2-C3-C4 | 114.3 |
| C3-C4-C5 | 114.4 |
| C4-C5-F6 | 108.7 |
| C4-C5-Cl7 | 111.5 |
| F6-C5-Cl7 | 107.9 |